Calculated reaction enthalpies from bond strengths (gas phase, 298.15 K, bond dissociation enthalpies in kJ/mol, ±2 kJ/mol):

CSCC(C)(C)C(N)=O + OO -> CSCO + CC(C)(O)C(N)=O
Broken: C-C in CSCC(C)(C)C(N)=O 304.2, O-O in OO 209.5
Formed: C-O in CSCO 368.4, C-O in CC(C)(O)C(N)=O 381.7
ΔH = 513.7 - 750.1 = -236.4 kJ/mol

CCCC(=O)Nc1cccc(C(N)=O)c1 + N -> CN + CCC(=O)Nc1cccc(C(N)=O)c1
Broken: C-C in CCCC(=O)Nc1cccc(C(N)=O)c1 377.6, N-H in N 448.6
Formed: C-N in CN 352.4, C-H in CCC(=O)Nc1cccc(C(N)=O)c1 426.6
ΔH = 826.2 - 779.0 = 47.2 kJ/mol

CS(=O)(=O)CC(=O)COS(C)(=O)=O + O -> CS(=O)(=O)CC(=O)CO + CS(=O)(=O)O
Broken: C-O in CS(=O)(=O)CC(=O)COS(C)(=O)=O 333.1, O-H in O 496.4
Formed: C-O in CS(=O)(=O)CC(=O)CO 374.7, O-H in CS(=O)(=O)O 452.1
ΔH = 829.5 - 826.8 = 2.7 kJ/mol